## Computed conformers (isolated molecules, atoms numbered as in the SMILES, hydrogens last, ±0.4 kJ/mol)

### C=C[C@H]1CN(O)CCO1

conformer: shape | energy above the lowest (kJ/mol)
- 1: C1-C2-C3-C4 -118°; C4-N5-O6-H16 -122°; C2 on C3 equatorial; O6 on N5 equatorial | 0.00
- 2: C1-C2-C3-C4 113°; C4-N5-O6-H16 -122°; C2 on C3 equatorial; O6 on N5 equatorial | 1.11
- 3: C1-C2-C3-C4 -118°; C4-N5-O6-H16 123°; C2 on C3 equatorial; O6 on N5 axial | 5.06
- 4: C1-C2-C3-C4 111°; C4-N5-O6-H16 121°; C2 on C3 equatorial; O6 on N5 axial | 6.67
- 5: C1-C2-C3-C4 13°; C4-N5-O6-H16 120°; C2 on C3 equatorial; O6 on N5 axial | 9.77

### C=CN1CCO[C@H](Br)C1

- 1: C1-C2-N3-C4 -143° | 0.00
- 2: C1-C2-N3-C4 -9° | 9.90
- 3: C1-C2-N3-C4 142° | 10.28
- 4: C1-C2-N3-C4 -8° | 14.27
- 5: C1-C2-N3-C4 -12° | 19.36

### C=CN1CCO[C@H](C(C)C)C1

- 1: C1-C2-N3-C4 -9°; O6-C7-C8-C9 -178° | 0.00
- 2: C1-C2-N3-C4 144°; O6-C7-C8-C9 -175° | 0.12
- 3: C1-C2-N3-C4 144°; O6-C7-C8-C9 -56° | 2.36
- 4: C1-C2-N3-C4 -9°; O6-C7-C8-C9 -61° | 3.03
- 5: C1-C2-N3-C4 143°; O6-C7-C8-C9 175° | 3.08

### C=CN1CCO[C@H](C=O)C1

- 1: C1-C2-N3-C4 -9°; O6-C7-C8-O9 -165° | 0.00
- 2: C1-C2-N3-C4 143°; O6-C7-C8-O9 -164° | 0.34
- 3: C1-C2-N3-C4 -143°; O6-C7-C8-O9 -169° | 5.10
- 4: C1-C2-N3-C4 -9°; O6-C7-C8-O9 -1° | 11.59

### C=CN1CCO[C@H](CC)C1

- 1: C1-C2-N3-C4 -9°; O6-C7-C8-C9 63° | 0.00
- 2: C1-C2-N3-C4 -9°; O6-C7-C8-C9 176° | 1.99
- 3: C1-C2-N3-C4 143°; O6-C7-C8-C9 177° | 2.13
- 4: C1-C2-N3-C4 -9°; O6-C7-C8-C9 -59° | 4.44
- 5: C1-C2-N3-C4 9°; O6-C7-C8-C9 51° | 9.49

### C=CN1CCO[C@H](Cl)C1

- 1: C1-C2-N3-C4 -143° | 0.00
- 2: C1-C2-N3-C4 -8° | 7.10
- 3: C1-C2-N3-C4 142° | 7.50
- 4: C1-C2-N3-C4 -9° | 13.90
- 5: C1-C2-N3-C4 -158° | 22.20